## Computed bond lengths and angles (gas phase, atoms numbered as in the SMILES, hydrogens last)

### c1ccc(OCc2cnccn2)cc1

| bond | length (Å) |
| --- | --- |
| C1:C2 | 1.394 |
| C2:C3 | 1.385 |
| C3:C4 | 1.395 |
| C4-O5 | 1.368 |
| O5-C6 | 1.414 |
| C6-C7 | 1.507 |
| C7:C8 | 1.395 |
| C8:N9 | 1.331 |
| N9:C10 | 1.334 |
| C10:C11 | 1.388 |
| C11:N12 | 1.334 |
| C4:C13 | 1.391 |
| C13:C14 | 1.395 |
| C14:C1 | 1.386 |
| N12:C7 | 1.332 |
| C1-H15 | 1.080 |
| C2-H16 | 1.081 |
| C3-H17 | 1.081 |
| C6-H18 | 1.091 |
| C6-H19 | 1.089 |
| C8-H20 | 1.081 |
| C10-H21 | 1.081 |
| C11-H22 | 1.082 |
| C13-H23 | 1.079 |
| C14-H24 | 1.081 |

| angle | value (degrees) |
| --- | --- |
| C2-C1-C14 | 119.2 |
| C1-C2-C3 | 120.5 |
| C2-C3-C4 | 119.9 |
| C3-C4-O5 | 115.3 |
| C3-C4-C13 | 120.2 |
| O5-C4-C13 | 124.4 |
| C4-O5-C6 | 117.1 |
| O5-C6-C7 | 112.9 |
| C6-C7-C8 | 121.8 |
| C6-C7-N12 | 116.6 |
| C8-C7-N12 | 121.6 |
| C7-C8-N9 | 122.1 |
| C8-N9-C10 | 116.0 |
| N9-C10-C11 | 122.0 |

### C[C@@H](C(=O)O)N(C)C

| bond | length (Å) |
| --- | --- |
| C1-C2 | 1.521 |
| C2-C3 | 1.532 |
| C3=O4 | 1.200 |
| C3-O5 | 1.338 |
| C2-N6 | 1.467 |
| N6-C7 | 1.455 |
| N6-C8 | 1.459 |
| C1-H9 | 1.088 |
| C1-H10 | 1.089 |
| C1-H11 | 1.086 |
| C2-H12 | 1.094 |
| O5-H13 | 0.978 |
| C7-H14 | 1.097 |
| C7-H15 | 1.089 |
| C7-H16 | 1.088 |
| C8-H17 | 1.089 |
| C8-H18 | 1.095 |
| C8-H19 | 1.088 |

| angle | value (degrees) |
| --- | --- |
| C1-C2-C3 | 111.2 |
| C1-C2-N6 | 116.9 |
| C3-C2-N6 | 108.8 |
| C2-C3-O4 | 123.7 |
| C2-C3-O5 | 113.5 |
| O4-C3-O5 | 122.8 |
| C2-N6-C7 | 112.4 |
| C2-N6-C8 | 112.7 |
| C7-N6-C8 | 110.7 |

### CC[C@@H]1N[C@@H]1c1ccc([N+](=O)[O-])cc1

| bond | length (Å) |
| --- | --- |
| C1-C2 | 1.523 |
| C2-C3 | 1.501 |
| C3-N4 | 1.465 |
| N4-C5 | 1.468 |
| C5-C6 | 1.485 |
| C6:C7 | 1.397 |
| C7:C8 | 1.386 |
| C8:C9 | 1.387 |
| C9-N10 | 1.467 |
| N10=O11 | 1.223 |
| N10-O12 | 1.222 |
| C9:C13 | 1.386 |
| C13:C14 | 1.389 |
| C5-C3 | 1.493 |
| C14:C6 | 1.394 |
| C1-H15 | 1.088 |
| C1-H16 | 1.090 |
| C1-H17 | 1.090 |
| C2-H18 | 1.090 |
| C2-H19 | 1.092 |
| C3-H20 | 1.085 |
| N4-H21 | 1.012 |
| C5-H22 | 1.084 |
| C7-H23 | 1.082 |
| C8-H24 | 1.078 |
| C13-H25 | 1.078 |
| C14-H26 | 1.080 |

| angle | value (degrees) |
| --- | --- |
| C1-C2-C3 | 111.4 |
| C2-C3-N4 | 117.6 |
| C2-C3-C5 | 122.3 |
| N4-C3-C5 | 59.5 |
| C3-N4-C5 | 61.2 |
| N4-C5-C6 | 117.5 |
| N4-C5-C3 | 59.3 |
| C6-C5-C3 | 122.3 |
| C5-C6-C7 | 119.1 |
| C5-C6-C14 | 121.6 |
| C7-C6-C14 | 119.3 |
| C6-C7-C8 | 120.9 |
| C7-C8-C9 | 118.3 |
| C8-C9-N10 | 118.8 |

### C/C(=C/c1ccco1)c1ccc(Cl)cc1

| bond | length (Å) |
| --- | --- |
| C1-C2 | 1.501 |
| C2=C3 | 1.344 |
| C3-C4 | 1.449 |
| C4:C5 | 1.366 |
| C5:C6 | 1.428 |
| C6:C7 | 1.356 |
| C7:O8 | 1.356 |
| C2-C9 | 1.483 |
| C9:C10 | 1.395 |
| C10:C11 | 1.390 |
| C11:C12 | 1.388 |
| C12-Cl13 | 1.732 |
| C12:C14 | 1.389 |
| C14:C15 | 1.389 |
| O8:C4 | 1.370 |
| C15:C9 | 1.396 |
| C1-H16 | 1.088 |
| C1-H17 | 1.091 |
| C1-H18 | 1.092 |
| C3-H19 | 1.084 |
| C5-H20 | 1.075 |
| C6-H21 | 1.075 |
| C7-H22 | 1.074 |
| C10-H23 | 1.082 |
| C11-H24 | 1.080 |
| C14-H25 | 1.080 |
| C15-H26 | 1.082 |

| angle | value (degrees) |
| --- | --- |
| C1-C2-C3 | 121.1 |
| C1-C2-C9 | 115.9 |
| C3-C2-C9 | 122.9 |
| C2-C3-C4 | 127.8 |
| C3-C4-C5 | 136.5 |
| C3-C4-O8 | 114.1 |
| C5-C4-O8 | 109.4 |
| C4-C5-C6 | 106.6 |
| C5-C6-C7 | 106.2 |
| C6-C7-O8 | 110.6 |
| C7-O8-C4 | 107.3 |
| C2-C9-C10 | 120.8 |
| C2-C9-C15 | 120.5 |
| C10-C9-C15 | 118.6 |

### C/C(=C\c1ccco1)c1ccc(Cl)cc1

| bond | length (Å) |
| --- | --- |
| C1-C2 | 1.503 |
| C2=C3 | 1.348 |
| C3-C4 | 1.442 |
| C4:C5 | 1.369 |
| C5:C6 | 1.428 |
| C6:C7 | 1.355 |
| C7:O8 | 1.355 |
| C2-C9 | 1.478 |
| C9:C10 | 1.398 |
| C10:C11 | 1.389 |
| C11:C12 | 1.387 |
| C12-Cl13 | 1.731 |
| C12:C14 | 1.389 |
| C14:C15 | 1.388 |
| O8:C4 | 1.371 |
| C15:C9 | 1.399 |
| C1-H16 | 1.090 |
| C1-H17 | 1.087 |
| C1-H18 | 1.092 |
| C3-H19 | 1.082 |
| C5-H20 | 1.073 |
| C6-H21 | 1.075 |
| C7-H22 | 1.074 |
| C10-H23 | 1.081 |
| C11-H24 | 1.080 |
| C14-H25 | 1.080 |
| C15-H26 | 1.081 |

| angle | value (degrees) |
| --- | --- |
| C1-C2-C3 | 122.4 |
| C1-C2-C9 | 118.1 |
| C3-C2-C9 | 119.5 |
| C2-C3-C4 | 127.4 |
| C3-C4-C5 | 136.8 |
| C3-C4-O8 | 114.0 |
| C5-C4-O8 | 109.1 |
| C4-C5-C6 | 106.7 |
| C5-C6-C7 | 106.1 |
| C6-C7-O8 | 110.6 |
| C7-O8-C4 | 107.4 |
| C2-C9-C10 | 120.5 |
| C2-C9-C15 | 121.5 |
| C10-C9-C15 | 118.0 |

### C[S@@](=O)[C@H]1CC[C@@H](C2CC2)C1

| bond | length (Å) |
| --- | --- |
| C1-S2 | 1.796 |
| S2=O3 | 1.486 |
| S2-C4 | 1.817 |
| C4-C5 | 1.545 |
| C5-C6 | 1.526 |
| C6-C7 | 1.528 |
| C7-C8 | 1.500 |
| C8-C9 | 1.502 |
| C9-C10 | 1.506 |
| C7-C11 | 1.535 |
| C11-C4 | 1.539 |
| C10-C8 | 1.501 |
| C1-H12 | 1.088 |
| C1-H13 | 1.087 |
| C1-H14 | 1.089 |
| C4-H15 | 1.091 |
| C5-H16 | 1.090 |
| C5-H17 | 1.091 |
| C6-H18 | 1.092 |
| C6-H19 | 1.089 |
| C7-H20 | 1.097 |
| C8-H21 | 1.083 |
| C9-H22 | 1.081 |
| C9-H23 | 1.079 |
| C10-H24 | 1.079 |
| C10-H25 | 1.080 |
| C11-H26 | 1.094 |
| C11-H27 | 1.089 |

| angle | value (degrees) |
| --- | --- |
| C1-S2-O3 | 106.3 |
| C1-S2-C4 | 97.5 |
| O3-S2-C4 | 107.0 |
| S2-C4-C5 | 108.4 |
| S2-C4-C11 | 112.0 |
| C5-C4-C11 | 106.1 |
| C4-C5-C6 | 104.4 |
| C5-C6-C7 | 103.2 |
| C6-C7-C8 | 114.6 |
| C6-C7-C11 | 102.7 |
| C8-C7-C11 | 113.4 |
| C7-C8-C9 | 119.6 |
| C7-C8-C10 | 119.6 |
| C9-C8-C10 | 60.2 |